Tautomeric equilibria, computed (gas phase, 298.15 K, ±0.014 to 0.03 eV)

tautomer A: tautomer B; ΔH (A to B) (eV); ΔG (A to B) (eV)
N=NC1=NNNS1: NNc1nnns1; -1.772; -1.782
NN=c1[nH]nns1: NNc1nnns1; -0.302; -0.267
NN=c1nn[nH]s1: NNc1nnns1; -0.619; -0.614
N=NC1=NNON1: NNc1nnon1; -2.105; -2.106
N=NC1=NONN1: NNc1nnon1; -1.783; -1.788
NN=c1nno[nH]1: NNc1nnon1; -0.928; -0.924
NNc1nc(=O)o[nH]1: NNc1noc(O)n1; -0.018; -0.007
NN=c1nc(O)o[nH]1: NNc1noc(O)n1; -0.651; -0.654
NNc1noc(=O)[nH]1: NNc1noc(O)n1; 0.263; 0.272
NN=c1[nH]oc(=O)[nH]1: NNc1noc(O)n1; -0.026; -0.010
N=NC1=C(N)NON1: NNc1nonc1N; -1.842; -1.834
N=NC1NONC1=N: NNc1nonc1N; -1.739; -1.725
N=c1[nH]o[nH]c1=NN: NNc1nonc1N; -1.262; -1.259
N=NC1NON=C1N: NNc1nonc1N; -1.195; -1.186
N=c1cnnc(C(NN)c2cs[nH]c2=NN)[nH]1: NNc1nscc1C(NN)c1nncc(N)n1; -0.887; -0.941
N=c1cn[nH]c(C(NN)c2cs[nH]c2=NN)n1: NNc1nscc1C(NN)c1nncc(N)n1; -0.872; -0.920
NN=c1[nH]scc1C(NN)c1nncc(N)n1: NNc1nscc1C(NN)c1nncc(N)n1; -0.694; -0.713
N=c1cnnc(C(NN)c2csnc2NN)[nH]1: NNc1nscc1C(NN)c1nncc(N)n1; -0.362; -0.411
NNc1oc(F)nc1C(NN)OCN=O: NNc1oc(F)nc1C(NN)OC=NO; -0.839; -0.844